Computed proton affinities of C[SiH2]N (gas phase, 298.15 K, machine-learned potential, ±0.4 kcal/mol)

ion formed,atom,proton affinity (kcal/mol)
C[SiH2][NH3+],N,212.6